Conformers, calculated (isolated molecules, atoms numbered as in the SMILES, hydrogens last, ±0.004 eV)

**CSc1ccc2ccc(CN)cc2n1**

conformer	shape	relative energy (eV)
1	C1-S2-C3-C4 -180°; C8-C9-C10-N11 50°; C9-C10-N11-H24 -176°	0.000
2	C1-S2-C3-C4 180°; C8-C9-C10-N11 75°; C9-C10-N11-H24 -60°	0.009
3	C1-S2-C3-C4 179°; C8-C9-C10-N11 164°; C9-C10-N11-H24 174°	0.021

**CSc1ccc2ccc(CO)cc2n1**

conformer	shape	relative energy (eV)
1	C1-S2-C3-C4 180°; C8-C9-C10-O11 -53°; C9-C10-O11-H24 -57°	0.000
2	C1-S2-C3-C4 -179°; C8-C9-C10-O11 43°; C9-C10-O11-H24 -173°	0.051
3	C1-S2-C3-C4 -180°; C8-C9-C10-O11 30°; C9-C10-O11-H24 -176°	0.053

**CSc1ccc2ccc(N)nc2c1**

conformer	shape	relative energy (eV)
1	C1-S2-C3-C4 179°; C8-C9-N10-H21 165°	0.000
2	C1-S2-C3-C4 -62°; C8-C9-N10-H21 -166°	0.082

**CSc1ccc2ccc(O)cc2n1**

conformer	shape	relative energy (eV)
1	C1-S2-C3-C4 180°; C8-C9-O10-H21 -180°	0.000
2	C1-S2-C3-C4 180°; C8-C9-O10-H21 0°	0.036

**CSc1ccc2ccc(OC(C)=O)nc2c1**

conformer	shape	relative energy (eV)
1	C1-S2-C3-C4 178°; C8-C9-O10-C11 -71°; C9-O10-C11-C12 -179°	0.000
2	C1-S2-C3-C4 -180°; C8-C9-O10-C11 -86°; C9-O10-C11-C12 -179°	0.004
3	C1-S2-C3-C4 1°; C8-C9-O10-C11 -62°; C9-O10-C11-C12 -179°	0.064
4	C1-S2-C3-C4 -46°; C8-C9-O10-C11 63°; C9-O10-C11-C12 180°	0.084

**CSc1ccc2ccc(S)cc2n1**

conformer	shape	relative energy (eV)
1	C1-S2-C3-C4 -179°; C8-C9-S10-H21 180°	0.000
2	C1-S2-C3-C4 -180°; C8-C9-S10-H21 3°	0.009